**Electron affinities of radicals (computed, isolated molecules, 298.15 K, machine-learned potential, ±0.4 kcal/mol)**

| radical | anion | electron affinity (kcal/mol) |
| --- | --- | --- |
| [C]#CCP(C)C | [C-]#CCP(C)C | 70.5 |
| [C]#CCS(C)(=O)=O | [C-]#CCS(C)(=O)=O | 84.8 |
| C#C[CH]S(C)(=O)=O | C#C[CH-]S(C)(=O)=O | 55.8 |
| C#CCS([CH2])(=O)=O | C#CCS([CH2-])(=O)=O | 56.4 |